# Reaction thermochemistry (computed, gas phase, 298.15 K, ±0.5 kcal/mol)

reaction	type	reaction enthalpy (kcal/mol)
CSC=C(C)CC#N + hydrogen ([H][H]) -> CSCC(C)CC#N	hydrogenation of the C=C bond	-27.4
CSC=C(C)CC#N + water (O) -> CSC=C(C)CC(N)=O	addition of water to the C≡N bond	-18.5